## Calculated bonds broken and formed (isolated molecules, 298.15 K, bond dissociation enthalpies in kJ/mol, from a machine-learned potential, ±2 kJ/mol)

CC(C)CC(=O)O + hydrogen peroxide, OO → water, O + CC(C)CC(=O)OO; broken H-O in CC(C)CC(=O)O 457.8, O-O in hydrogen peroxide, OO 209.5; formed H-O in water, O 496.4, O-O in CC(C)CC(=O)OO 193.5; ΔH 667.3 - 689.9 = -22.6 kJ/mol

O=C1CC(O)CN1Br + chloromethane, CCl → COC1CC(=O)N(Br)C1 + hydrogen chloride, Cl; broken O-H in O=C1CC(O)CN1Br 446.8, C-Cl in chloromethane, CCl 349.7; formed O-C in COC1CC(=O)N(Br)C1 355.2, H-Cl in hydrogen chloride, Cl 431.1; ΔH 796.5 - 786.3 = 10.2 kJ/mol